Electron affinities of radicals, calculated (isolated molecules, 298.15 K, ±0.5 kcal/mol)

radical          anion             electron affinity (kcal/mol)
CN(C)C1[N]CCC1S  CN(C)C1[N-]CCC1S  28.0
CN(C)C1NCCC1[S]  CN(C)C1NCCC1[S-]  54.0